Calculated reaction energies (gas phase, 298.15 K, machine-learned potential, ±0.03 eV)

reaction: reaction enthalpy (eV)
CN(C=CS(C)=O)COc1ccccc1 + hydrogen bromide (Br) ⇌ CN(COc1ccccc1)CC(Br)S(C)=O: -0.343
CN(C=CS(C)=O)CP(C)C + hydrogen chloride (Cl) ⇌ CN(CC(Cl)S(C)=O)CP(C)C: -0.209
CN(C=CS)CN + hydrogen bromide (Br) ⇌ CN(CN)C(Br)CS: -0.705
CN(C=C[N+](=O)[O-])CCC(=O)O + methylamine (CN) ⇌ CNC(=O)CCN(C)C=C[N+](=O)[O-] + water (O): -0.336